**Electron affinities of radicals, computed (gas phase, 298.15 K, ±0.4 kcal/mol)**

| radical | anion | electron affinity (kcal/mol) |
| --- | --- | --- |
| [NH]CC1=NOCC1 | [NH-]CC1=NOCC1 | 29.4 |
| [O]C1=NOCC1 | [O-]C1=NOCC1 | 50.3 |
| O=C(O)[CH]C1=NOCC1 | O=C(O)[CH-]C1=NOCC1 | 51.1 |
| [C]#CN1CCCO1 | [C-]#CN1CCCO1 | 53.2 |
| [S]C1=NOCC1 | [S-]C1=NOCC1 | 60.6 |
| [C]#CCN1CCCO1 | [C-]#CCN1CCCO1 | 74.0 |
| [O]C(=O)CC1=NOCC1 | O=C([O-])CC1=NOCC1 | 89.2 |